Bond lengths and angles (computed, isolated molecules, atoms numbered as in the SMILES, hydrogens last)

O=N[C@H](Cc1ccc([N+](=O)[O-])cc1)C1CCC1

bond	length (Å)
O1=N2	1.208
N2-C3	1.487
C3-C4	1.527
C4-C5	1.504
C5:C6	1.396
C6:C7	1.387
C7:C8	1.386
C8-N9	1.468
N9=O10	1.222
N9-O11	1.222
C8:C12	1.385
C12:C13	1.388
C3-C14	1.516
C14-C15	1.546
C15-C16	1.545
C16-C17	1.544
C13:C5	1.395
C17-C14	1.545
C3-H18	1.094
C4-H19	1.091
C4-H20	1.091
C6-H21	1.082
C7-H22	1.078
C12-H23	1.078
C13-H24	1.081
C14-H25	1.092
C15-H26	1.087
C15-H27	1.091
C16-H28	1.087
C16-H29	1.088
C17-H30	1.090
C17-H31	1.087

angle	value (degrees)
O1-N2-C3	113.6
N2-C3-C4	107.9
N2-C3-C14	106.1
C4-C3-C14	112.0
C3-C4-C5	112.3
C4-C5-C6	120.3
C4-C5-C13	120.7
C6-C5-C13	119.0
C5-C6-C7	121.0
C6-C7-C8	118.3
C7-C8-N9	118.9
C7-C8-C12	122.3
N9-C8-C12	118.9
C8-N9-O10	117.6

O=N[C@H](Cc1ccc([N+](=O)[O-])cc1)[N+](=O)[O-]

bond	length (Å)
O1=N2	1.200
N2-C3	1.510
C3-C4	1.519
C4-C5	1.504
C5:C6	1.396
C6:C7	1.387
C7:C8	1.386
C8-N9	1.470
N9=O10	1.222
N9-O11	1.221
C8:C12	1.385
C12:C13	1.389
C3-N14	1.492
N14=O15	1.219
N14-O16	1.220
C13:C5	1.395
C3-H17	1.087
C4-H18	1.089
C4-H19	1.090
C6-H20	1.082
C7-H21	1.078
C12-H22	1.078
C13-H23	1.081

angle	value (degrees)
O1-N2-C3	110.7
N2-C3-C4	109.9
N2-C3-N14	105.3
C4-C3-N14	111.3
C3-C4-C5	111.7
C4-C5-C6	120.1
C4-C5-C13	120.5
C6-C5-C13	119.4
C5-C6-C7	120.8
C6-C7-C8	118.3
C7-C8-N9	118.7
C7-C8-C12	122.4
N9-C8-C12	118.8
C8-N9-O10	117.5

O=N[C@H](Cc1ccccc1)C1CCC1

bond	length (Å)
O1=N2	1.208
N2-C3	1.486
C3-C4	1.526
C4-C5	1.505
C5:C6	1.395
C6:C7	1.389
C7:C8	1.391
C8:C9	1.390
C9:C10	1.391
C3-C11	1.516
C11-C12	1.545
C12-C13	1.545
C13-C14	1.545
C10:C5	1.393
C14-C11	1.546
C3-H15	1.094
C4-H16	1.092
C4-H17	1.091
C6-H18	1.083
C7-H19	1.081
C8-H20	1.081
C9-H21	1.081
C10-H22	1.082
C11-H23	1.092
C12-H24	1.090
C12-H25	1.087
C13-H26	1.088
C13-H27	1.087
C14-H28	1.091
C14-H29	1.087

angle	value (degrees)
O1-N2-C3	113.6
N2-C3-C4	108.0
N2-C3-C11	106.2
C4-C3-C11	112.2
C3-C4-C5	112.5
C4-C5-C6	120.2
C4-C5-C10	121.0
C6-C5-C10	118.7
C5-C6-C7	120.8
C6-C7-C8	120.0
C7-C8-C9	119.6
C8-C9-C10	120.2
C9-C10-C5	120.7
C3-C11-C12	118.6